Conformers of O[C@H]([C@H]1CCC[C@@H]2CCN[C@H]21)[C@H]1[C@H]2CC[C@H]2CCCC[C@@H]1O (computed, isolated molecules, atoms numbered as in the SMILES, hydrogens last, ±0.4 kJ/mol):

conformer	shape	ΔE (kJ/mol)
1	H23-O1-C2-C3 48°; O1-C2-C3-C4 168°; O1-C2-C12-C13 -104°; C20-C21-O22-H55 -54°; C2 on C3 axial; C8 on C7 equatorial; N10 on C11 equatorial; hydrogen bond O1-H···N10 1.90 Å	0.00
2	H23-O1-C2-C3 -179°; O1-C2-C3-C4 -6°; O1-C2-C12-C13 63°; C20-C21-O22-H55 150°; C2 on C3 axial; C8 on C7 equatorial; N10 on C11 equatorial; hydrogen bond O22-H···N10 1.90 Å	3.40
3	H23-O1-C2-C3 63°; O1-C2-C3-C4 23°; O1-C2-C12-C13 -91°; C20-C21-O22-H55 51°; C2 on C3 axial; C8 on C7 equatorial; N10 on C11 equatorial; hydrogen bond O1-H···O22 1.99 Å	6.79
4	H23-O1-C2-C3 -66°; O1-C2-C3-C4 -81°; O1-C2-C12-C13 -102°; C20-C21-O22-H55 173°; C2 on C3 axial; C8 on C7 equatorial; N10 on C11 equatorial; hydrogen bond O1-H···N10 2.17 Å; hydrogen bond O22-H···O1 1.89 Å	7.54
5	H23-O1-C2-C3 96°; O1-C2-C3-C4 152°; O1-C2-C12-C13 -104°; C20-C21-O22-H55 -86°; C2 on C3 axial; C8 on C7 equatorial; N10 on C11 equatorial; hydrogen bond O1-H···O22 1.77 Å; hydrogen bond O22-H···N10 1.77 Å	9.43